Distorted molecules: computed positions (Å) and forces (eV/Å, ±0.009); atoms in the order of the SMILES, hydrogens last

C=C[C@H](CCl)N/C=C\CC#N

Energy above the relaxed shape: 8.495 eV

atom,x (Å),y (Å),z (Å),Fx (eV/Å),Fy (eV/Å),Fz (eV/Å)
C1,2.845,0.284,-1.761,-16.597,4.030,5.296
C2,2.050,0.754,-0.683,0.577,-3.891,-3.521
C3,0.472,0.845,-0.573,6.078,4.648,1.604
C4,0.543,2.318,0.011,0.656,0.868,-3.439
Cl5,-1.155,2.822,-0.046,-0.418,0.893,0.354
N6,-0.100,-0.022,0.381,-1.983,14.267,2.346
C7,0.009,-1.143,0.012,-6.886,-17.382,2.404
C8,-1.158,-2.046,0.718,7.109,-4.110,-5.916
C9,-2.332,-1.773,1.573,3.006,-0.331,-1.170
C10,-2.988,-0.791,0.846,-0.030,-2.332,2.330
N11,-3.680,-0.112,0.297,-3.112,3.937,-3.091
H12,2.345,0.301,-2.606,-2.020,-0.418,-4.382
H13,3.695,0.183,-1.763,15.586,-1.847,0.539
H14,2.531,0.632,0.207,1.076,0.410,2.792
H15,0.166,0.819,-1.568,-1.501,-0.028,-1.507
H16,0.921,2.390,1.032,-0.061,-0.237,-0.279
H17,1.281,3.032,-0.778,-2.453,-1.955,2.437
H18,-1.106,0.388,0.627,2.679,-1.245,-0.540
H19,0.810,-1.811,-0.254,0.458,0.801,-0.534
H20,-0.916,-3.251,0.312,-1.084,3.517,1.490
H21,-2.747,-2.703,1.820,-1.386,-0.745,0.133
H22,-1.841,-1.371,2.382,0.305,1.150,2.653

CC(C)/C=N/OC(=O)CCC#N

Energy above the relaxed shape: 9.251 eV

atom,x (Å),y (Å),z (Å),Fx (eV/Å),Fy (eV/Å),Fz (eV/Å)
C1,2.428,0.692,2.443,-0.516,-3.719,3.074
C2,1.634,-0.538,1.529,11.202,6.862,-3.085
C3,2.416,-1.694,1.398,6.343,-6.311,1.595
C4,1.548,0.207,0.274,-3.520,-0.365,-2.487
N5,0.220,0.302,-0.075,5.263,0.523,-0.695
O6,0.254,0.964,-1.346,-3.377,-0.945,-2.568
C7,-1.057,0.663,-2.127,2.309,7.170,-3.687
O8,-1.249,1.306,-3.270,1.874,-4.225,5.896
C9,-2.129,0.263,-1.254,-2.937,3.598,-0.501
C10,-3.529,0.449,-2.115,9.696,3.827,-4.115
C11,-4.525,0.060,-1.438,-16.781,-8.980,11.547
N12,-5.554,-0.547,-0.673,9.035,5.476,-6.697
H13,3.495,0.814,2.251,-0.374,0.534,-1.221
H14,1.773,1.637,2.541,1.313,-1.709,0.103
H15,2.720,0.015,3.516,-1.666,2.307,-2.265
H16,0.840,-0.673,1.909,-10.733,-1.516,4.919
H17,2.109,-2.641,0.828,-0.365,1.867,0.340
H18,2.731,-2.316,2.499,-1.049,2.189,-2.682
H19,3.518,-1.478,0.978,-2.366,-0.293,0.773
H20,2.521,0.509,-0.392,-2.814,-0.624,1.627
H21,-2.151,0.820,-0.266,0.135,-0.380,-1.446
H22,-2.028,-0.683,-1.020,0.255,-4.942,1.366
H23,-3.273,-0.008,-3.096,-0.742,0.169,0.530
H24,-3.534,1.552,-2.257,-0.186,-0.513,-0.321

CCCC(=N)CF

Energy above the relaxed shape: 0.508 eV

atom,x (Å),y (Å),z (Å),Fx (eV/Å),Fy (eV/Å),Fz (eV/Å)
C1,1.506,2.055,-0.277,2.054,-3.473,0.110
C2,0.801,0.677,-0.525,1.081,0.655,-2.303
C3,0.177,0.105,0.716,-2.745,-0.050,-2.237
C4,-0.524,-1.229,0.387,2.162,1.099,1.362
N5,0.134,-2.287,0.633,-1.220,-1.164,-0.713
C6,-1.880,-1.122,-0.145,-1.055,-0.881,-0.363
F7,-2.432,-2.373,-0.435,0.376,0.295,-0.132
H8,0.817,2.706,0.111,-1.443,1.907,0.781
H9,2.326,1.865,0.466,-0.738,0.414,-0.462
H10,1.998,2.388,-1.178,-0.170,0.350,-0.220
H11,1.579,-0.054,-0.959,-1.202,0.943,0.699
H12,0.056,0.866,-1.355,0.564,-0.440,0.869
H13,0.922,-0.008,1.395,2.015,-0.853,2.171
H14,-0.536,0.818,1.134,-0.161,0.076,-0.043
H15,-0.478,-3.083,0.325,0.784,0.486,0.396
H16,-2.535,-0.696,0.585,-0.321,0.479,0.580
H17,-1.918,-0.507,-1.027,0.023,0.155,-0.494

O=C(NS)NOc1ccccc1

Energy above the relaxed shape: 0.299 eV

atom,x (Å),y (Å),z (Å),Fx (eV/Å),Fy (eV/Å),Fz (eV/Å)
O1,0.584,-2.929,-2.416,-0.234,-3.768,-2.036
C2,0.723,-1.937,-1.837,0.237,4.902,0.744
N3,0.947,-0.675,-2.427,-0.278,-1.994,-0.638
S4,0.998,-0.495,-4.101,-0.150,0.026,0.154
N5,0.523,-1.865,-0.468,-0.367,0.535,0.792
O6,1.056,-0.726,0.178,0.988,-0.583,-0.446
C7,0.147,0.078,0.797,-0.709,0.690,0.412
C8,-1.223,-0.069,0.679,-0.536,-0.214,0.047
C9,-2.075,0.827,1.344,1.795,-0.267,0.661
C10,-1.510,1.830,2.159,-1.851,-0.188,-0.953
C11,-0.154,2.005,2.209,0.090,-0.271,-0.060
C12,0.678,1.123,1.555,-0.134,-0.478,-0.406
H13,1.113,0.100,-1.858,0.310,1.074,0.837
H14,2.254,-0.897,-4.328,0.110,-0.012,0.025
H15,0.882,-2.686,-0.024,0.156,-0.358,0.422
H16,-1.611,-0.921,0.129,-0.016,0.303,0.025
H17,-3.116,0.625,1.335,-0.774,0.165,-0.106
H18,-2.191,2.516,2.642,0.126,0.031,0.200
H19,0.253,2.815,2.765,0.330,0.388,0.360
H20,1.726,1.235,1.632,0.910,0.018,-0.037

COC(=O)COC(=O)OCS

Energy above the relaxed shape: 5.317 eV

atom,x (Å),y (Å),z (Å),Fx (eV/Å),Fy (eV/Å),Fz (eV/Å)
C1,0.571,0.171,-2.739,-13.803,-1.918,-0.207
O2,-0.229,0.647,-1.520,-0.149,-5.510,-3.970
C3,0.254,1.646,-1.026,4.390,8.817,3.027
O4,1.145,2.445,-1.488,-2.469,-3.023,0.770
C5,-0.341,2.152,0.336,-0.671,-3.990,-0.189
O6,-1.234,0.978,0.910,1.857,3.230,-0.078
C7,-0.446,-0.031,1.414,6.710,9.564,-6.397
O8,0.800,0.094,1.200,-2.422,-1.958,2.161
O9,-1.216,-0.887,1.642,-3.650,-9.783,3.830
C10,-0.467,-2.167,2.146,-11.253,-3.775,-4.130
S11,0.061,-3.242,0.960,0.155,-1.061,-1.099
H12,0.019,-0.852,-3.122,0.953,2.369,1.484
H13,1.413,-0.092,-2.616,11.417,-2.532,2.618
H14,0.380,0.767,-3.515,-0.251,2.872,-2.490
H15,0.463,2.395,1.041,-0.470,-0.054,-0.438
H16,-1.044,2.912,0.131,-0.645,0.856,0.035
H17,-1.376,-2.794,2.721,2.319,1.928,-1.452
H18,0.097,-1.851,2.780,6.981,3.556,7.038
H19,1.063,-2.483,0.616,1.002,0.412,-0.514

C[S@](=O)[C@H]1C=CCC[C@H]1CC#N

Energy above the relaxed shape: 8.013 eV

atom,x (Å),y (Å),z (Å),Fx (eV/Å),Fy (eV/Å),Fz (eV/Å)
C1,-2.446,-0.029,-1.969,2.808,7.257,3.756
S2,-1.147,-1.115,-1.255,7.383,9.665,-11.944
O3,-1.690,-1.713,-0.244,-7.349,-8.655,13.009
C4,-0.162,0.373,-0.424,-4.058,2.169,-0.492
C5,-1.044,1.233,0.543,2.875,-3.934,-1.269
C6,-0.782,0.987,1.801,-1.989,1.150,5.816
C7,0.206,0.145,2.649,4.150,3.820,-6.907
C8,0.918,-0.829,1.621,-1.457,1.077,-1.962
C9,1.038,0.076,0.226,2.419,-9.095,2.419
C10,1.955,-0.912,-0.748,-2.970,-1.953,3.378
C11,1.947,-0.196,-1.886,7.370,5.007,-13.940
N12,2.582,0.235,-2.995,-5.732,-2.954,8.725
H13,-2.991,0.579,-0.936,1.397,-2.145,-3.105
H14,-2.082,0.946,-2.660,-0.676,-2.973,1.687
H15,-3.126,-0.574,-2.426,-3.180,-2.588,-2.214
H16,0.127,1.017,-1.189,-0.043,1.130,-2.067
H17,-1.877,1.693,0.162,-1.471,1.617,-0.418
H18,-1.368,1.560,2.612,0.302,-0.501,-1.573
H19,1.001,1.002,2.951,-1.687,-2.369,0.084
H20,-0.111,-0.506,3.308,-2.374,-1.966,4.164
H21,1.953,-0.948,1.900,0.180,-0.815,0.236
H22,0.299,-1.868,1.411,1.680,2.752,0.655
H23,1.806,0.703,0.376,1.639,3.597,0.868
H24,2.966,-1.055,-0.392,0.023,-0.177,0.305
H25,1.412,-1.885,-0.986,0.761,0.884,0.790

Nc1ccc(CNC(=O)Cc2ccncc2)cc1

Energy above the relaxed shape: 0.720 eV

atom,x (Å),y (Å),z (Å),Fx (eV/Å),Fy (eV/Å),Fz (eV/Å)
N1,-1.281,-1.413,-3.850,-1.151,2.387,1.646
C2,-1.482,-0.960,-2.494,-0.045,-0.645,-0.879
C3,-1.647,0.423,-2.196,0.786,-1.522,-2.197
C4,-1.876,0.788,-0.907,-0.332,3.076,0.273
C5,-2.028,-0.083,0.132,0.218,-2.257,-0.124
C6,-2.162,0.355,1.540,0.507,-0.199,0.698
N7,-0.843,0.677,2.129,-2.611,-3.846,1.332
C8,-0.077,-0.391,2.490,2.436,1.753,0.260
O9,-0.475,-1.497,2.680,-0.906,-1.557,0.178
C10,1.459,-0.036,2.645,-1.469,-0.098,0.244
C11,1.963,0.437,1.314,0.594,-0.383,-0.165
C12,1.632,-0.232,0.112,0.077,0.708,1.385
C13,2.151,0.275,-1.048,0.386,-0.104,-2.093
N14,2.997,1.338,-1.163,-0.605,-0.667,1.005
C15,3.330,1.928,0.006,-1.000,-1.262,-0.857
C16,2.844,1.510,1.246,-0.025,0.431,-0.157
C17,-1.901,-1.454,-0.178,0.230,-0.220,-0.861
C18,-1.612,-1.936,-1.473,-0.482,3.791,0.554
H19,-0.885,-2.295,-3.903,0.849,-1.746,-0.111
H20,-0.787,-0.744,-4.408,0.150,0.123,-0.228
H21,-1.525,1.143,-3.040,-0.217,-0.519,0.996
H22,-1.959,1.886,-0.711,0.044,-0.958,-0.051
H23,-2.741,1.242,1.604,-0.648,0.819,0.070
H24,-2.628,-0.413,2.166,0.212,0.207,-0.207
H25,-0.409,1.430,1.782,1.960,3.205,-1.472
H26,1.965,-0.961,2.988,-0.286,0.653,-0.152
H27,1.534,0.778,3.398,0.197,-0.611,-0.371
H28,0.948,-1.071,0.117,0.052,-0.007,-0.110
H29,1.876,-0.241,-2.005,0.351,0.691,0.882
H30,3.978,2.746,-0.122,0.737,0.931,0.232
H31,3.121,2.072,2.139,-0.052,-0.266,-0.164
H32,-1.989,-2.197,0.578,-0.124,-0.225,0.710
H33,-1.549,-2.949,-1.688,0.166,-1.681,-0.269